A distorted molecule, computed positions (Å) and forces (eV/Å, ±0.009). Atoms in the order of the SMILES, hydrogens last

**C=CC(=O)CN**

Energy above the relaxed shape: 0.17 eV

13
positions, forces
C -1.17 -1.02 1.48 1.11 0.78 -1.47
C -1.12 -1.10 0.13 0.98 1.04 1.47
C -0.21 -0.29 -0.69 0.07 0.45 -1.21
O -0.24 -0.40 -1.92 0.07 0.04 0.99
C 0.74 0.72 -0.04 -0.57 0.29 1.35
N 1.60 1.47 -0.92 -1.18 1.24 -0.71
H -0.53 -0.35 2.04 -0.13 -0.07 -0.09
H -1.81 -1.65 1.99 -1.09 -0.93 1.03
H -1.72 -1.76 -0.40 -0.87 -0.92 -0.73
H 0.15 1.44 0.62 0.58 -0.90 -0.92
H 1.36 0.16 0.69 -0.10 0.15 -0.28
H 2.13 0.85 -1.50 0.16 -0.32 -0.30
H 0.99 2.03 -1.57 0.96 -0.86 0.86